Calculated bond lengths and angles (gas phase, atoms numbered as in the SMILES, hydrogens last)

**FC(F)(F)[C@H]1O[C@H]1Oc1ccccc1**

bond: length (Å)
F1-C2: 1.338
C2-F3: 1.321
C2-F4: 1.339
C2-C5: 1.509
C5-O6: 1.425
O6-C7: 1.422
C7-O8: 1.365
O8-C9: 1.380
C9:C10: 1.390
C10:C11: 1.387
C11:C12: 1.393
C12:C13: 1.388
C13:C14: 1.394
C7-C5: 1.453
C14:C9: 1.389

angle: value (degrees)
F1-C2-F3: 108.6
F1-C2-F4: 107.3
F1-C2-C5: 109.5
F3-C2-F4: 107.8
F3-C2-C5: 114.0
F4-C2-C5: 109.5
C2-C5-O6: 116.6
C2-C5-C7: 122.4
O6-C5-C7: 59.2
C5-O6-C7: 61.4
O6-C7-O8: 118.3
O6-C7-C5: 59.4
O8-C7-C5: 118.9
C7-O8-C9: 115.7

**COC(=O)n1nnc([C@H](Cl)C(C)C)n1**

bond: length (Å)
C1-O2: 1.439
O2-C3: 1.318
C3=O4: 1.191
C3-N5: 1.429
N5:N6: 1.340
N6:N7: 1.293
N7:C8: 1.366
C8-C9: 1.486
C9-Cl10: 1.798
C9-C11: 1.527
C11-C12: 1.527
C11-C13: 1.522
C8:N14: 1.316
N14:N5: 1.333

angle: value (degrees)
C1-O2-C3: 113.5
O2-C3-O4: 128.4
O2-C3-N5: 109.3
O4-C3-N5: 122.2
C3-N5-N6: 124.4
C3-N5-N14: 121.8
N6-N5-N14: 113.7
N5-N6-N7: 105.9
N6-N7-C8: 106.6
N7-C8-C9: 123.8
N7-C8-N14: 112.5
C9-C8-N14: 123.7
C8-C9-Cl10: 107.6
C8-C9-C11: 112.8

**N[C@H]1OC[C@](B(O)O)(S(N)(=O)=O)S1**

bond: length (Å)
N1-C2: 1.426
C2-O3: 1.408
O3-C4: 1.411
C4-C5: 1.531
C5-B6: 1.605
B6-O7: 1.350
B6-O8: 1.358
C5-S9: 1.795
S9-N10: 1.650
S9=O11: 1.438
S9=O12: 1.423
C5-S13: 1.811
S13-C2: 1.844

angle: value (degrees)
N1-C2-O3: 117.3
N1-C2-S13: 107.7
O3-C2-S13: 106.7
C2-O3-C4: 111.3
O3-C4-C5: 108.3
C4-C5-B6: 114.2
C4-C5-S9: 111.9
C4-C5-S13: 103.2
B6-C5-S9: 111.3
B6-C5-S13: 107.3
S9-C5-S13: 108.4
C5-B6-O7: 123.2
C5-B6-O8: 116.5
O7-B6-O8: 120.3